Computed enthalpies of homolysis (isolated molecules, 298.15 K, ±0.019 eV):

CC(N)OC(F)(F)F:

bond: radicals formed | enthalpy of homolysis (eV)
C-C: methyl radical, [CH3] + N[CH]OC(F)(F)F | 3.985
C-N: C[CH]OC(F)(F)F + amino radical, [NH2] | 4.012
C-H: C[C](N)OC(F)(F)F + hydrogen atom, [H] | 4.215
C-O: C[CH]N + [O]C(F)(F)F | 4.330
C-H: [CH2]C(N)OC(F)(F)F + hydrogen atom, [H] | 4.494
N-H: CC([NH])OC(F)(F)F + hydrogen atom, [H] | 4.548
C-O: CC(N)[O] + F[C](F)F | 4.617
C-F: CC(N)O[C](F)F + fluorine atom, [F] | 5.556

CC(N)S:

C-S: C[CH]N + sulfanyl radical, [SH] | 3.007
C-C: methyl radical, [CH3] + N[CH]S | 3.523
C-N: C[CH]S + amino radical, [NH2] | 3.563
S-H: CC(N)[S] + hydrogen atom, [H] | 3.773
C-H: C[C](N)S + hydrogen atom, [H] | 3.877
N-H: CC([NH])S + hydrogen atom, [H] | 4.335
C-H: [CH2]C(N)S + hydrogen atom, [H] | 4.401

CC(N)[N+](=O)[O-]:

C-N: C[CH]N + O=[N+][O-] | 2.615
C-C: methyl radical, [CH3] + N[CH][N+](=O)[O-] | 3.360
C-H: C[C](N)[N+](=O)[O-] + hydrogen atom, [H] | 3.594
C-N: C[CH][N+](=O)[O-] + amino radical, [NH2] | 3.807
C-H: [CH2]C(N)[N+](=O)[O-] + hydrogen atom, [H] | 4.474
N-H: CC([NH])[N+](=O)[O-] + hydrogen atom, [H] | 4.502

CC(N)[SiH3]:

C-Si: C[CH]N + [SiH3] | 3.220
C-C: methyl radical, [CH3] + N[CH][SiH3] | 3.279
C-N: C[CH][SiH3] + amino radical, [NH2] | 3.465
C-H: C[C](N)[SiH3] + hydrogen atom, [H] | 3.679
Si-H: CC(N)[SiH2] + hydrogen atom, [H] | 3.971
N-H: CC([NH])[SiH3] + hydrogen atom, [H] | 4.168
C-H: [CH2]C(N)[SiH3] + hydrogen atom, [H] | 4.285

CC(N)[Si](C)(C)C:

C-C: methyl radical, [CH3] + C[Si](C)(C)[CH]N | 3.305
C-Si: C[CH]N + C[Si](C)C | 3.416
C-N: C[CH][Si](C)(C)C + amino radical, [NH2] | 3.480
C-H: C[C](N)[Si](C)(C)C + hydrogen atom, [H] | 3.703
C-Si: CC(N)[Si](C)C + methyl radical, [CH3] | 4.012
N-H: CC([NH])[Si](C)(C)C + hydrogen atom, [H] | 4.124
C-H: [CH2]C(N)[Si](C)(C)C + hydrogen atom, [H] | 4.266
C-H: [CH2][Si](C)(C)C(C)N + hydrogen atom, [H] | 4.373

CC(N)c1cccs1:

C-C: methyl radical, [CH3] + N[CH]c1cccs1 | 3.036
C-N: C[CH]c1cccs1 + amino radical, [NH2] | 3.098
C-H: C[C](N)c1cccs1 + hydrogen atom, [H] | 3.385
C-C: C[CH]N + [c]1cccs1 | 4.381
N-H: CC([NH])c1cccs1 + hydrogen atom, [H] | 4.394
C-H: [CH2]C(N)c1cccs1 + hydrogen atom, [H] | 4.440
C-H: CC(N)c1c[c]cs1 + hydrogen atom, [H] | 4.992
C-H: CC(N)c1[c]ccs1 + hydrogen atom, [H] | 4.996
C-H: CC(N)c1cc[c]s1 + hydrogen atom, [H] | 5.086